A distorted molecule: calculated positions (Å) and forces (eV/Å, ±0.009); atoms in the order of the SMILES, hydrogens last

C=CO[C@@H](C=C)C(C)(C)C:

Energy above the relaxed shape: 1.065 eV

26
positions, forces
C -2.847 -0.134 -1.500 0.389 3.024 -2.105
C -1.856 0.875 -1.681 -4.088 -2.189 0.042
O -0.693 0.950 -1.065 1.235 0.567 -0.064
C -0.274 -0.081 -0.181 -0.905 0.235 1.243
C 0.179 -1.284 -0.915 -1.419 -0.007 0.108
C -0.331 -2.482 -0.675 1.925 -2.332 -1.656
C 0.818 0.514 0.724 -0.230 -0.326 0.400
C 0.244 1.701 1.520 1.265 1.314 -3.797
C 1.220 -0.601 1.693 -0.258 0.060 -0.154
C 2.013 0.947 -0.105 1.427 -1.135 1.635
H -3.830 0.054 -2.136 2.253 -0.674 1.641
H -2.701 -1.034 -0.904 -0.174 0.374 -0.332
H -2.108 1.773 -2.301 0.551 -1.010 0.631
H -1.145 -0.356 0.485 0.710 0.239 -0.585
H 0.782 -1.114 -1.760 0.927 0.097 -0.806
H 0.098 -3.391 -1.279 -1.147 1.767 1.259
H -0.989 -2.687 0.136 -0.471 -0.098 0.408
H -0.055 2.504 0.757 0.315 -1.032 1.077
H -0.609 1.441 2.031 -1.732 -0.570 1.556
H 1.030 2.139 2.091 0.325 0.196 0.873
H 1.674 -1.463 1.199 -0.319 0.092 0.125
H 0.393 -0.871 2.338 -0.562 -0.533 -0.292
H 1.899 -0.250 2.424 1.207 0.676 0.500
H 2.820 1.360 0.575 -0.925 -0.272 -0.923
H 2.440 0.087 -0.633 0.088 -0.003 0.254
H 1.735 1.609 -0.858 -0.388 1.540 -1.036